# Computed reaction thermochemistry (gas phase, 298.15 K, ±0.5 to 1.3 kcal/mol)

{"reaction": "N#Cc1ccc(Br)[nH]1 + ClCl → N#Cc1cc(Cl)c(Br)[nH]1 + Cl", "type": "chlorination of the aromatic ring", "reaction_enthalpy_kcal_per_mol": -25.3}
{"reaction": "COCCC(C(=O)O)c1ccc(C(F)(F)F)cc1 + CN → CNC(=O)C(CCOC)c1ccc(C(F)(F)F)cc1 + O", "type": "condensation of the acid with methylamine", "reaction_enthalpy_kcal_per_mol": -7.6}
{"reaction": "C#CC1CC(C2CC2)C(=O)O1 + ClCl → C#CC1(Cl)CC(C2CC2)C(=O)O1 + Cl", "type": "chlorination of a saturated carbon", "reaction_enthalpy_kcal_per_mol": -29.0}
{"reaction": "C#CCC(C)OC(=O)Cc1cccs1 + [H][H] → C=CCC(C)OC(=O)Cc1cccs1", "type": "hydrogenation of the C#C bond to C=C", "reaction_enthalpy_kcal_per_mol": -41.2}
{"reaction": "CC(=O)NC1CCN(C(=O)O)C(=O)C1 + ClCl → CC(=O)NC1CCN(C(=O)O)C(=O)C1Cl + Cl", "type": "chlorination of a saturated carbon", "reaction_enthalpy_kcal_per_mol": -26.0}
{"reaction": "C#Cc1ccc(CN)cc1 + C → C#Cc1ccc(C)cc1 + CN", "type": "exchange of groups with methane", "reaction_enthalpy_kcal_per_mol": 3.9}
{"reaction": "C#CCCN=[N+]=[N-] + C → C#CC + CCN=[N+]=[N-]", "type": "exchange of groups with methane", "reaction_enthalpy_kcal_per_mol": 1.3}
{"reaction": "CC1CCCC1C1CC1 + [H][H] → CCCC1CCCC1C", "type": "opening of the three-membered ring with hydrogen", "reaction_enthalpy_kcal_per_mol": -35.7}
{"reaction": "FC(F)(F)OC1(Cl)CCCOC1Oc1ncncn1 + ClCl → FC(F)(F)OC1(Cl)CC(Cl)COC1Oc1ncncn1 + Cl", "type": "chlorination of a saturated carbon", "reaction_enthalpy_kcal_per_mol": -27.0}
{"reaction": "COC(=O)c1cc2cccc(OC(C)=O)c2[nH]1 + O → CC(=O)Oc1cccc2cc(C(=O)O)[nH]c12 + CO", "type": "hydrolysis of the C(=O)-O bond", "reaction_enthalpy_kcal_per_mol": 5.0}
{"reaction": "OCNCN1CCCC(NO)C2CCSCC21C#Cc1ncsn1 + O[N+](=O)[O-] → O=[N+]([O-])c1nc(C#CC23CSCCC2C(NO)CCCN3CNCO)ns1 + O", "type": "nitration of the aromatic ring with nitric acid", "reaction_enthalpy_kcal_per_mol": -15.9}
{"reaction": "C#Cc1nc(C=O)cc(CN)n1 + C → C#C + Cc1nc(C=O)cc(CN)n1", "type": "exchange of groups with methane", "reaction_enthalpy_kcal_per_mol": 1.8}